Computed geometry of CC(=O)NC/C(=C/F)n1cnnc1N, C7H10FN5O (isolated molecules, Å, at the energy minimum):

Rotational constants (GHz): 0.920, 0.562, 0.444

24
CC(=O)NC/C(=C/F)n1cnnc1N
C -3.1476 0.1826 -0.8958
C -2.0731 0.2090 0.1569
O -2.0613 -0.5853 1.0854
N -1.1258 1.1736 0.0150
C 0.0081 1.2748 0.9072
C 1.2839 0.8204 0.2598
C 2.3040 1.6696 0.1435
F 3.4696 1.3222 -0.4041
N 1.3505 -0.4817 -0.2716
C 1.8732 -0.8445 -1.4937
N 1.9018 -2.1330 -1.6257
N 1.3794 -2.6775 -0.4581
C 1.0603 -1.6883 0.3285
N 0.5788 -1.7843 1.6240
H -3.1194 -0.7873 -1.3868
H -4.1131 0.2812 -0.4060
H -3.0370 0.9677 -1.6400
H -1.1485 1.7502 -0.8065
H -0.2188 0.6664 1.7787
H 0.1322 2.3036 1.2434
H 2.2702 2.6950 0.4767
H 2.1950 -0.1233 -2.2236
H 0.6203 -2.7538 1.9050
H -0.3829 -1.4572 1.6878